## Enthalpies of isomers (computed, gas phase, 298.15 K)

### C11H12N2O2 (±0.7 kcal/mol)

isomer                                relative enthalpy (kcal/mol)
N#Cc1ccc(CC(=O)NCCO)cc1               0.0
N#Cc1ccc(CC(=O)OCCN)cc1               2.7
N#CCCC(=O)NCOc1ccccc1                 5.1
COCNC(=O)Cc1ccc(C#N)cc1               7.7
CC(=O)NC[C@@H](C#N)Oc1ccccc1          8.6
COCC(=O)NCc1ccc(C#N)cc1               10.2
CO/C(CC#N)=N/COc1ccccc1               31.9
C=CCC(=O)O/N=C/c1ccc(N)cc1            44.4
C=C(C)/C=N/OC(=O)Cc1ccncc1            47.8
O=C(Cc1ccncc1)O/N=C/C1CC1             59.3
CC[C@@H](C#N)Cc1ccc([N+](=O)[O-])cc1  64.2
N#CCCCCc1ccc([N+](=O)[O-])cc1         64.9

### C10H18F3OPS (±0.3 kcal/mol)

isomer                                             relative enthalpy (kcal/mol)
C[P@@](CCO)[C@@H]1CC[C@@H](F)[C@@H](C(F)F)[C@H]1S  0.0
C[P@@](CCO)[C@@H]1CC[C@H](F)[C@H](C(F)F)[C@@H]1S   1.2
C[P@@](CCO)[C@H]1CC[C@@H](F)[C@@H](C(F)F)[C@@H]1S  7.3

### C7H13NSi (±0.19 kcal/mol)

isomer                relative enthalpy (kcal/mol)
CC#C/C=C\N(C)C[SiH3]  0.0
CC#C/C=C/N(C)C[SiH3]  0.1

### C14H21NO (±0.7 kcal/mol)

isomer                            relative enthalpy (kcal/mol)
CCc1cccc(C(=O)NCC(C)(C)C)c1       0.0
CCc1cccc(NC(=O)CC(C)(C)C)c1       0.4
CC(C)(C)CNC(=O)CCc1ccccc1         0.5
CC(C)CC(=O)Nc1cccc(C(C)C)c1       0.9
CCCC(=O)Nc1cccc(C(C)(C)C)c1       1.6
CC(=O)NCCCCCCc1ccccc1             6.0
Cc1ccc(CN(C=O)CC(C)(C)C)cc1       9.5
CC(C)(C)CC(=N)OCCc1ccccc1         17.8
CC(C)(C)C[C@@H](CC=O)c1ccc(N)cc1  17.9
CC(=O)C[C@@H](CCCN)Cc1ccccc1      18.9
CC(C)N1CCO[C@@H](Cc2ccccc2)C1     31.5
CC(C)(C)N1CCO[C@@H](c2ccccc2)C1   32.0

### C10H11N3O3S (±0.3 kcal/mol)

isomer                                         relative enthalpy (kcal/mol)
O=C(Nc1ncsn1)[C@@H]1C[C@]2(C(=O)O)CC[C@H]12    0.0
O=C(Nc1ncsn1)[C@@H]1C[C@@]2(C(=O)O)CC[C@@H]12  0.5
O=C(Nc1ncsn1)[C@@H]1C[C@]2(C(=O)O)CC[C@@H]12   45.6
O=C(Nc1ncsn1)[C@@H]1C[C@@]2(C(=O)O)CC[C@H]12   47.4

### C6H11F2O2P (±0.5 kcal/mol)

isomer                     relative enthalpy (kcal/mol)
CP(C)COC(=O)CC(F)F         0.0
CP(C)CC(=O)[C@@H](O)C(F)F  7.0
CP(C)[C@@H](O)C(=O)CC(F)F  7.0

### C6H7ClN2O2S (±0.5 kcal/mol)

isomer                     relative enthalpy (kcal/mol)
Nc1cc(Cl)ccc1S(N)(=O)=O    0.0
Nc1ccc(S(N)(=O)=O)c(Cl)c1  4.8
CNc1nsc(Cl)c1C(=O)OC       6.1
Cc1cc(S(=O)(=O)CCl)cnn1    45.3
C=CCS(=O)(=O)c1n[nH]cc1Cl  49.7

### C7H8N2O2 (±0.5 kcal/mol)

isomer               relative enthalpy (kcal/mol)
CC(=O)c1ccnn1C(C)=O  0.0
NC(=O)c1cccc(NO)c1   10.9